## Bonds broken and formed (calculated, isolated molecules, 298.15 K, bond dissociation enthalpies in kJ/mol, from a machine-learned potential, ±2 kJ/mol)

COC(=O)CN=CC1CC1 + [H][H] (hydrogen) → COC=O (methyl formate) + CN=CC1CC1: ΔH -19 kJ/mol
  broken: C-C in COC(=O)CN=CC1CC1 330, H-H in [H][H] (hydrogen) 435
  formed: C-H in COC=O (methyl formate) 416, C-H in CN=CC1CC1 368